## Enthalpies of homolysis (calculated, isolated molecules, 298.15 K, some bonds left out, from a machine-learned potential, ±2 kJ/mol)

### C=Cc1ccccc1OC(C)=O

bond: radicals formed, enthalpy of homolysis (kJ/mol)
- C-C: [CH]=C (vinyl radical) + CC(=O)Oc1[c]cccc1, 488.4
- C-O: C=Cc1[c]cccc1 + CC([O])=O, 414.6
- C-O: C=Cc1ccccc1[O] + C[C]=O (acetyl radical), 307.2
- C-C: C=Cc1ccccc1O[C]=O + [CH3] (methyl radical), 391.9
- C-H: [CH]=Cc1ccccc1OC(C)=O + [H] (hydrogen atom), 465.1
- C-H: C=[C]c1ccccc1OC(C)=O + [H] (hydrogen atom), 428.3
- C-H: C=Cc1[c]cccc1OC(C)=O + [H] (hydrogen atom), 470.5
- C-H: C=Cc1c[c]ccc1OC(C)=O + [H] (hydrogen atom), 473.5
- C-H: C=Cc1cc[c]cc1OC(C)=O + [H] (hydrogen atom), 473.6
- C-H: C=Cc1ccc[c]c1OC(C)=O + [H] (hydrogen atom), 477.4
- C-H: [CH2]C(=O)Oc1ccccc1C=C + [H] (hydrogen atom), 412.5

### CS(=O)(=O)c1ccc2cccc(C(=O)O)c2c1

- C-S: [CH3] (methyl radical) + O=C(O)c1cccc2ccc([S](=O)=O)cc12, 300.9
- C-S: C[S](=O)=O + O=C(O)c1cccc2cc[c]cc12, 345.3
- C-C: CS(=O)(=O)c1ccc2ccc[c]c2c1 + O=[C]O, 436.7
- C-O: CS(=O)(=O)c1ccc2cccc([C]=O)c2c1 + [OH] (hydroxyl radical), 452.1
- C-H: [CH2]S(=O)(=O)c1ccc2cccc(C(=O)O)c2c1 + [H] (hydrogen atom), 436.3
- C-H: CS(=O)(=O)c1[c]cc2cccc(C(=O)O)c2c1 + [H] (hydrogen atom), 480.5
- C-H: CS(=O)(=O)c1c[c]c2cccc(C(=O)O)c2c1 + [H] (hydrogen atom), 474.8
- C-H: CS(=O)(=O)c1ccc2[c]ccc(C(=O)O)c2c1 + [H] (hydrogen atom), 474.4
- C-H: CS(=O)(=O)c1ccc2c[c]cc(C(=O)O)c2c1 + [H] (hydrogen atom), 474.4
- C-H: CS(=O)(=O)c1ccc2cc[c]c(C(=O)O)c2c1 + [H] (hydrogen atom), 475.1
- O-H: CS(=O)(=O)c1ccc2cccc(C([O])=O)c2c1 + [H] (hydrogen atom), 457.4
- C-H: CS(=O)(=O)c1[c]c2c(C(=O)O)cccc2cc1 + [H] (hydrogen atom), 472.3

### COCNc1cccc(O)c1

- C-O: [CH3] (methyl radical) + [O]CNc1cccc(O)c1, 354.5
- C-O: C[O] (methoxy radical) + [CH2]Nc1cccc(O)c1, 338.6
- C-N: [CH2]OC + [NH]c1cccc(O)c1, 310.3
- C-N: COC[NH] + Oc1c[c]ccc1, 427.2
- C-O: COCNc1c[c]ccc1 + [OH] (hydroxyl radical), 467.2
- C-H: [CH2]OCNc1cccc(O)c1 + [H] (hydrogen atom), 405.4
- C-H: CO[CH]Nc1cccc(O)c1 + [H] (hydrogen atom), 391.3
- N-H: COC[N]c1cccc(O)c1 + [H] (hydrogen atom), 378.7
- C-H: COCNc1[c]ccc(O)c1 + [H] (hydrogen atom), 477.4
- C-H: COCNc1c[c]cc(O)c1 + [H] (hydrogen atom), 470.7
- C-H: COCNc1cc[c]c(O)c1 + [H] (hydrogen atom), 478.6
- O-H: COCNc1cccc([O])c1 + [H] (hydrogen atom), 364.9
- C-H: COCNc1[c]c(O)ccc1 + [H] (hydrogen atom), 479.1

### OC1CCN(C(F)(F)F)CC1

- C-O: [OH] (hydroxyl radical) + FC(F)(F)N1CC[CH]CC1, 400.7
- C-N: OC1CC[N]CC1 + F[C](F)F, 407.2
- C-F: OC1CCN([C](F)F)CC1 + [F] (fluorine atom), 523.5
- O-H: [O]C1CCN(C(F)(F)F)CC1 + [H] (hydrogen atom), 444.8
- C-H: O[C]1CCN(C(F)(F)F)CC1 + [H] (hydrogen atom), 395.0
- C-H: OC1[CH]CN(C(F)(F)F)CC1 + [H] (hydrogen atom), 424.0
- C-H: OC1C[CH]N(C(F)(F)F)CC1 + [H] (hydrogen atom), 397.3

### COc1ccc(C(=O)O)c(C(F)(F)F)c1

- C-O: [CH3] (methyl radical) + [O]c1ccc(C(=O)O)c(C(F)(F)F)c1, 286.9
- C-O: C[O] (methoxy radical) + O=C(O)c1cc[c]cc1C(F)(F)F, 433.3
- C-C: COc1cc[c]c(C(F)(F)F)c1 + O=[C]O, 431.4
- C-O: COc1ccc([C]=O)c(C(F)(F)F)c1 + [OH] (hydroxyl radical), 444.3
- C-C: COc1c[c]c(C(=O)O)cc1 + F[C](F)F, 436.7
- C-F: COc1ccc(C(=O)O)c([C](F)F)c1 + [F] (fluorine atom), 497.6
- C-H: [CH2]Oc1ccc(C(=O)O)c(C(F)(F)F)c1 + [H] (hydrogen atom), 412.3
- C-H: COc1[c]cc(C(=O)O)c(C(F)(F)F)c1 + [H] (hydrogen atom), 474.5
- C-H: COc1c[c]c(C(=O)O)c(C(F)(F)F)c1 + [H] (hydrogen atom), 475.4
- O-H: COc1ccc(C([O])=O)c(C(F)(F)F)c1 + [H] (hydrogen atom), 454.7
- C-H: COc1[c]c(C(F)(F)F)c(C(=O)O)cc1 + [H] (hydrogen atom), 475.7

### N#CCCCCOO

- C-C: [C]#N + [CH2]CCCOO, 518.6
- C-C: [CH2]C#N + [CH2]CCOO, 358.5
- C-C: [CH2]CC#N + [CH2]COO, 392.6
- C-O: [CH2]CCCC#N + [O]O, 302.8
- O-O: N#CCCCC[O] + [OH] (hydroxyl radical), 193.3
- C-H: N#C[CH]CCCOO + [H] (hydrogen atom), 389.2
- C-H: N#CC[CH]CCOO + [H] (hydrogen atom), 419.1
- C-H: N#CCC[CH]COO + [H] (hydrogen atom), 417.9
- O-H: N#CCCCCO[O] + [H] (hydrogen atom), 365.5